**Conformers, calculated (gas phase, atoms numbered as in the SMILES, hydrogens last, ±0.1 kcal/mol)**

C=C(/C=C/Cc1ccccc1)C(C)(C)C:

conformer	shape	energy above the lowest (kcal/mol)
1	C1-C2-C3-C4 -41°; C3-C4-C5-C6 1°; C4-C5-C6-C7 -91°; C1-C2-C12-C13 5°	0.00
2	C1-C2-C3-C4 -39°; C3-C4-C5-C6 121°; C4-C5-C6-C7 123°; C1-C2-C12-C13 127°	0.30
3	C1-C2-C3-C4 42°; C3-C4-C5-C6 -116°; C4-C5-C6-C7 59°; C1-C2-C12-C13 -8°	0.31
4	C1-C2-C3-C4 -38°; C3-C4-C5-C6 -114°; C4-C5-C6-C7 -119°; C1-C2-C12-C13 -114°	0.36
5	C1-C2-C3-C4 -45°; C3-C4-C5-C6 -122°; C4-C5-C6-C7 55°; C1-C2-C12-C13 -119°	0.43

C=C(/C=C/Cc1ccccc1)C(F)(F)F:

conformer	shape	energy above the lowest (kcal/mol)
1	C1-C2-C3-C4 180°; C3-C4-C5-C6 0°; C4-C5-C6-C7 -89°; C1-C2-C12-F13 121°	0.00
2	C1-C2-C3-C4 -179°; C3-C4-C5-C6 120°; C4-C5-C6-C7 127°; C1-C2-C12-F13 0°	0.49
3	C1-C2-C3-C4 -178°; C3-C4-C5-C6 121°; C4-C5-C6-C7 121°; C1-C2-C12-F13 -120°	0.51
4	C1-C2-C3-C4 -178°; C3-C4-C5-C6 123°; C4-C5-C6-C7 -47°; C1-C2-C12-F13 -120°	0.52
5	C1-C2-C3-C4 180°; C3-C4-C5-C6 -120°; C4-C5-C6-C7 -98°; C1-C2-C12-F13 -121°	0.65

C=C(/C=C\Cc1ccccc1)C(F)(F)F:

conformer	shape	energy above the lowest (kcal/mol)
1	C1-C2-C3-C4 -41°; C3-C4-C5-C6 104°; C4-C5-C6-C7 161°; C1-C2-C12-F13 0°	0.00
2	C1-C2-C3-C4 -47°; C3-C4-C5-C6 -129°; C4-C5-C6-C7 62°; C1-C2-C12-F13 -1°	0.21
3	C1-C2-C3-C4 -51°; C3-C4-C5-C6 -123°; C4-C5-C6-C7 -113°; C1-C2-C12-F13 -125°	0.22
4	C1-C2-C3-C4 -60°; C3-C4-C5-C6 124°; C4-C5-C6-C7 -100°; C1-C2-C12-F13 -3°	1.09
5	C1-C2-C3-C4 180°; C3-C4-C5-C6 -123°; C4-C5-C6-C7 -96°; C1-C2-C12-F13 1°	2.24

C=C(/C=C/Cc1ccccc1)C(N)=O:

conformer	shape	energy above the lowest (kcal/mol)
1	C1-C2-C3-C4 -179°; C3-C4-C5-C6 -1°; C4-C5-C6-C7 -90°; C1-C2-C12-N13 -43°; C2-C12-N13-H26 -175°	0.00
2	C1-C2-C3-C4 180°; C3-C4-C5-C6 117°; C4-C5-C6-C7 -84°; C1-C2-C12-N13 -42°; C2-C12-N13-H26 -174°	0.47
3	C1-C2-C3-C4 -159°; C3-C4-C5-C6 118°; C4-C5-C6-C7 109°; C1-C2-C12-N13 -149°; C2-C12-N13-H26 170°	0.49
4	C1-C2-C3-C4 -43°; C3-C4-C5-C6 6°; C4-C5-C6-C7 -89°; C1-C2-C12-N13 171°; C2-C12-N13-H26 -13°	0.64

C=C(/C=C\Cc1ccccc1)C(N)=O:

conformer	shape	energy above the lowest (kcal/mol)
1	C1-C2-C3-C4 -67°; C3-C4-C5-C6 -114°; C4-C5-C6-C7 84°; C1-C2-C12-N13 168°; C2-C12-N13-H26 -11°	0.00
2	C1-C2-C3-C4 -65°; C3-C4-C5-C6 -115°; C4-C5-C6-C7 -102°; C1-C2-C12-N13 169°; C2-C12-N13-H26 -10°	0.02
3	C1-C2-C3-C4 -70°; C3-C4-C5-C6 -110°; C4-C5-C6-C7 88°; C1-C2-C12-N13 168°; C2-C12-N13-H26 -12°	0.02
4	C1-C2-C3-C4 50°; C3-C4-C5-C6 -109°; C4-C5-C6-C7 -155°; C1-C2-C12-N13 -169°; C2-C12-N13-H26 15°	0.14

C=C(/C=C\Cc1ccccc1)Oc1ccccc1:

conformer	shape	energy above the lowest (kcal/mol)
1	C1-C2-C3-C4 163°; C3-C4-C5-C6 -63°; C4-C5-C6-C7 -25°; C1-C2-O12-C13 -14°; C2-O12-C13-C14 -80°	0.00
2	C1-C2-C3-C4 177°; C3-C4-C5-C6 106°; C4-C5-C6-C7 115°; C1-C2-O12-C13 -3°; C2-O12-C13-C14 97°	0.52
3	C1-C2-C3-C4 179°; C3-C4-C5-C6 -99°; C4-C5-C6-C7 -79°; C1-C2-O12-C13 -9°; C2-O12-C13-C14 -81°	0.62
4	C1-C2-C3-C4 174°; C3-C4-C5-C6 -84°; C4-C5-C6-C7 -60°; C1-C2-O12-C13 -12°; C2-O12-C13-C14 -81°	0.73
5	C1-C2-C3-C4 -47°; C3-C4-C5-C6 -129°; C4-C5-C6-C7 -142°; C1-C2-O12-C13 128°; C2-O12-C13-C14 152°	0.90